Distorted molecules: calculated positions (Å) and forces (eV/Å, ±0.009); atoms in the order of the SMILES, hydrogens last

## CN(C)[C@@H]1C[C@@H]1/C=C\c1ccc(F)cc1

Energy above the relaxed shape: 0.254 eV

{"atoms": ["C", "N", "C", "C", "C", "C", "C", "C", "C", "C", "C", "C", "F", "C", "C", "H", "H", "H", "H", "H", "H", "H", "H", "H", "H", "H", "H", "H", "H", "H", "H"],
 "positions": [[-1.564, 2.431, -1.785], [-0.761, 2.804, -0.631], [-1.082, 4.157, -0.211], [-0.996, 1.896, 0.461], [0.084, 1.746, 1.493], [-0.188, 0.652, 0.461], [0.798, 0.334, -0.569], [1.348, -0.839, -0.884], [1.101, -2.12, -0.221], [1.038, -3.281, -0.964], [0.81, -4.533, -0.373], [0.726, -4.588, 0.988], [0.484, -5.779, 1.589], [0.75, -3.461, 1.77], [0.996, -2.232, 1.19], [-2.608, 2.499, -1.598], [-1.332, 3.096, -2.628], [-1.293, 1.408, -2.104], [-2.155, 4.292, 0.056], [-0.846, 4.85, -0.997], [-0.475, 4.434, 0.64], [-2.004, 1.778, 0.773], [-0.234, 1.595, 2.498], [0.978, 2.348, 1.331], [-0.696, -0.254, 0.886], [1.098, 1.204, -1.143], [2.016, -0.883, -1.768], [1.174, -3.214, -2.047], [0.819, -5.44, -0.978], [0.685, -3.536, 2.877], [1.087, -1.36, 1.803]],
 "forces": [[1.538, -0.338, -0.79], [-0.257, 0.213, 0.403], [-0.389, 0.026, 0.131], [1.031, 0.302, -0.873], [0.032, 0.388, -0.943], [-0.419, -2.143, 1.399], [0.272, 1.037, -0.395], [0.355, -0.304, -0.659], [0.166, 0.203, 1.077], [-0.067, -0.714, -0.653], [0.682, 0.077, -1.047], [-0.916, -0.808, 0.429], [0.233, 0.239, -0.168], [0.5, 0.492, 1.708], [-0.303, -0.157, -1.056], [-1.23, -0.061, 0.27], [-0.022, -0.095, 0.281], [-0.251, 0.418, 0.24], [0.369, -0.124, -0.069], [0.032, 0.269, -0.464], [0.081, -0.05, 0.289], [-0.938, 0.028, 0.357], [0.025, -0.175, 0.521], [-0.27, -0.199, 0.095], [0.422, 1.029, -0.44], [0.058, -0.051, -0.13], [-0.458, 0.108, 0.667], [-0.117, -0.097, 0.362], [-0.171, 0.278, 0.273], [-0.04, -0.104, -1.024], [0.048, 0.315, 0.206]]}

## OCCCC(=S)OCCO

Energy above the relaxed shape: 4.642 eV

{"atoms": ["O", "C", "C", "C", "C", "S", "O", "C", "C", "O", "H", "H", "H", "H", "H", "H", "H", "H", "H", "H", "H", "H"],
 "positions": [[-0.259, 1.629, -0.568], [-1.263, 1.006, -1.538], [-0.665, -0.464, -2.356], [-0.429, -1.429, -1.381], [0.782, -1.012, -0.301], [2.499, -0.914, -0.717], [0.324, -0.885, 0.943], [1.005, -0.529, 2.119], [0.205, 0.659, 2.842], [0.249, 1.726, 2.018], [0.678, 1.631, -1.15], [-1.33, 1.677, -2.511], [-2.171, 0.842, -1.075], [0.266, -0.158, -2.776], [-1.422, -0.476, -2.934], [-0.27, -2.458, -1.643], [-1.28, -1.637, -0.716], [1.38, -1.295, 2.619], [1.985, -0.009, 1.536], [-0.639, 0.188, 3.137], [0.906, 0.793, 3.744], [-0.1, 1.608, 1.168]],
 "forces": [[1.605, -1.17, -4.341], [5.11, 0.542, -3.655], [3.245, 5.998, 4.486], [1.083, -2.684, 5.757], [1.802, -0.604, -0.706], [-3.474, -0.043, 0.553], [-2.405, -1.416, -1.84], [2.522, 6.813, -4.399], [6.072, -2.54, -0.37], [0.287, 2.143, 2.347], [-3.696, 0.001, 2.479], [-0.241, -0.873, 2.326], [-1.58, -0.256, 1.145], [0.392, 0.321, -0.946], [-4.902, -1.241, -4.535], [1.041, -0.377, -0.908], [-0.141, 0.755, 0.063], [0.928, -3.644, 2.343], [-1.863, -0.95, 2.344], [-3.505, -0.452, 0.901], [-1.348, 0.398, -1.063], [-0.939, -0.722, -1.98]]}

## COP(OC)OC (trimethyl phosphite)

Energy above the relaxed shape: 0.766 eV

{"atoms": ["C", "O", "P", "O", "C", "O", "C", "H", "H", "H", "H", "H", "H", "H", "H", "H"],
 "positions": [[-0.184, 1.875, -1.447], [-0.459, 0.67, -0.713], [0.366, 0.56, 0.771], [1.846, -0.104, 0.453], [1.781, -1.352, -0.431], [-0.339, -0.796, 1.249], [-1.72, -0.649, 1.613], [-0.216, 2.777, -0.846], [0.755, 1.815, -1.975], [-1.071, 1.925, -2.069], [1.096, -1.33, -1.31], [1.575, -2.232, 0.308], [2.884, -1.382, -0.737], [-2.425, -0.521, 0.748], [-2.047, -1.556, 2.072], [-1.94, 0.186, 2.207]],
 "forces": [[-1.27, -0.439, 0.189], [1.492, 0.055, 1.507], [0.8, 0.134, -1.111], [-2.205, -0.692, -1.627], [2.248, -0.499, 1.957], [-1.211, -0.052, 0.286], [-0.909, -0.912, -2.08], [0.249, 0.008, 0.487], [0.107, -0.053, -0.334], [0.395, 0.278, -0.723], [0.392, 0.391, 1.017], [0.184, 1.573, -1.703], [-1.777, -0.328, 0.078], [1.103, -0.164, 0.191], [0.138, -0.483, 0.595], [0.265, 1.183, 1.27]]}

## N[C@@H](C(=O)O)c1ccco1

Energy above the relaxed shape: 0.541 eV

{"atoms": ["N", "C", "C", "O", "O", "C", "C", "C", "C", "O", "H", "H", "H", "H", "H", "H", "H"],
 "positions": [[-0.628, 1.23, -1.545], [0.478, 0.596, -0.817], [1.375, 1.649, -0.03], [2.158, 1.412, 0.711], [1.021, 2.91, -0.483], [0.044, -0.482, 0.117], [0.198, -0.73, 1.44], [-0.51, -1.948, 1.702], [-1.035, -2.343, 0.52], [-0.71, -1.461, -0.466], [-1.471, 1.205, -0.985], [-0.829, 0.727, -2.397], [1.155, 0.171, -1.562], [0.295, 2.816, -1.132], [0.769, -0.133, 2.128], [-0.607, -2.457, 2.644], [-1.636, -3.181, 0.218]],
 "forces": [[0.17, 0.058, 0.16], [0.527, -0.026, 0.507], [-8.718, 2.571, -8.278], [7.044, -1.832, 6.632], [0.802, -0.28, 0.756], [-0.057, -0.01, -0.202], [0.006, -0.012, 0.021], [0.003, -0.02, 0.014], [-0.006, 0.013, -0.027], [-0.01, -0.065, 0.086], [-0.006, 0.015, 0.021], [0.038, -0.019, 0.027], [-0.005, -0.005, -0.001], [0.235, -0.373, 0.246], [-0.028, -0.019, 0.015], [-0.001, -0.003, 0.007], [0.006, 0.003, 0.013]]}

## O=C(CC(F)F)OO[N+](=O)[O-]

Energy above the relaxed shape: 0.149 eV

{"atoms": ["O", "C", "C", "C", "F", "F", "O", "O", "N", "O", "O", "H", "H", "H"],
 "positions": [[-0.962, 0.768, 0.631], [-0.222, -0.041, 0.172], [0.497, 0.023, -1.145], [-0.378, 0.677, -2.185], [-1.421, -0.141, -2.473], [0.338, 0.839, -3.324], [0.153, -1.208, 0.816], [-0.5, -1.317, 2.056], [0.224, -0.47, 3.053], [1.164, 0.137, 2.657], [-0.304, -0.57, 4.111], [1.392, 0.627, -1.002], [0.792, -0.966, -1.486], [-0.744, 1.565, -1.903]],
 "forces": [[-0.021, 0.022, -0.003], [0.01, -0.031, -0.015], [0.014, -0.04, -0.002], [1.342, -3.202, -0.933], [-0.062, -0.079, -0.021], [0.061, -0.004, -0.071], [0.005, 0.004, 0.009], [-0.002, 0.002, -0.004], [-0.018, -0.006, 0.016], [0.018, 0.006, -0.002], [0.006, -0.002, -0.012], [0.017, -0.001, 0.001], [0.008, -0.007, 0.002], [-1.378, 3.338, 1.036]]}

## C[S@@](=O)/N=C/C=C\C(C)(C)C

Energy above the relaxed shape: 1.851 eV

{"atoms": ["C", "S", "O", "N", "C", "C", "C", "C", "C", "C", "C", "H", "H", "H", "H", "H", "H", "H", "H", "H", "H", "H", "H", "H", "H", "H"],
 "positions": [[-3.644, 1.018, -2.624], [-2.034, 1.677, -2.594], [-1.858, 2.519, -1.385], [-1.213, 0.21, -2.367], [-0.446, 0.062, -1.344], [0.248, -1.059, -1.109], [0.945, -1.403, 0.022], [1.326, -0.468, 1.237], [-0.043, -0.175, 2.03], [2.034, 0.743, 0.748], [2.22, -1.267, 2.098], [-3.761, 0.569, -1.737], [-4.251, 1.904, -2.813], [-3.706, 0.337, -3.486], [-0.485, 0.955, -0.64], [0.119, -1.933, -1.801], [1.492, -2.305, 0.043], [-0.697, 0.493, 1.353], [-0.464, -0.994, 2.225], [0.274, 0.372, 2.834], [1.418, 1.39, 0.137], [2.98, 0.534, 0.203], [2.365, 1.289, 1.644], [3.061, -1.548, 1.561], [1.78, -2.218, 2.533], [2.486, -0.687, 3.042]],
 "forces": [[0.2, 1.257, -3.441], [2.455, 0.648, 0.163], [-0.565, -0.169, -0.158], [-0.436, -0.826, -0.939], [-3.094, 5.812, 0.093], [2.459, -5.95, 1.351], [0.159, 2.837, -0.026], [-3.182, -1.864, -1.403], [3.702, 6.578, -5.728], [1.171, 1.109, 0.414], [-1.004, -0.454, 3.716], [-1.086, -1.678, 3.215], [-0.301, -0.276, 0.298], [-0.023, 0.172, 0.447], [0.502, -1.183, -0.537], [0.128, 1.201, 0.259], [0.067, -1.212, -0.159], [0.838, -1.099, 1.27], [-3.44, -6.396, 1.762], [0.25, 1.312, 2.379], [-0.041, 0.118, -0.034], [-0.712, -0.212, 0.155], [-0.174, 0.25, -0.267], [1.957, -0.437, -0.762], [0.098, 0.977, -0.799], [0.072, -0.517, -1.269]]}

## Cc1ccc(CO/C=C\Cl)cc1

Energy above the relaxed shape: 0.385 eV

{"atoms": ["C", "C", "C", "C", "C", "C", "O", "C", "C", "Cl", "C", "C", "H", "H", "H", "H", "H", "H", "H", "H", "H", "H", "H"],
 "positions": [[2.542, -2.673, 0.469], [1.678, -1.436, 0.43], [0.417, -1.438, 1.056], [-0.348, -0.244, 0.961], [0.135, 0.916, 0.351], [-0.686, 2.185, 0.345], [-2.068, 1.895, 0.09], [-2.368, 1.41, -1.101], [-3.549, 0.853, -1.451], [-4.805, 0.621, -0.254], [1.414, 0.864, -0.224], [2.145, -0.293, -0.146], [2.291, -3.309, -0.404], [3.591, -2.524, 0.441], [2.282, -3.302, 1.378], [0.033, -2.265, 1.568], [-1.347, -0.225, 1.423], [-0.334, 2.864, -0.449], [-0.647, 2.665, 1.283], [-1.595, 1.517, -1.865], [-3.753, 0.486, -2.386], [1.804, 1.769, -0.74], [3.134, -0.319, -0.633]],
 "forces": [[-1.888, -1.563, 0.442], [-0.224, -1.477, 1.465], [0.362, 2.816, -1.527], [-0.295, -0.81, 0.769], [0.46, -0.352, -0.085], [-0.092, -0.976, -1.857], [-0.228, 0.43, 1.455], [-0.374, -0.521, -1.645], [0.935, 1.035, 3.083], [0.349, 0.084, -0.434], [-0.841, 1.524, -0.142], [1.63, 0.494, -1.372], [0.14, 0.227, 0.358], [0.883, 0.498, 0.076], [0.408, 0.774, -1.013], [-0.411, -1.122, 0.556], [0.509, 0.028, -0.283], [0.079, -0.097, 0.322], [-0.149, 0.584, 0.96], [-0.181, -0.114, 0.025], [-0.368, -0.656, -1.97], [-0.189, -0.817, 0.453], [-0.521, 0.014, 0.359]]}

## CP(C)COO

Energy above the relaxed shape: 0.848 eV

{"atoms": ["C", "P", "C", "C", "O", "O", "H", "H", "H", "H", "H", "H", "H", "H", "H"],
 "positions": [[-0.651, 0.035, -1.771], [-0.949, 0.849, -0.138], [-1.495, -0.454, 0.841], [0.95, 0.876, 0.321], [1.436, -0.38, 0.35], [2.747, -0.287, 0.762], [-0.153, -0.992, -1.705], [-1.708, -0.122, -2.238], [-0.02, 0.601, -2.403], [-1.547, -0.111, 1.85], [-0.935, -1.338, 0.776], [-2.522, -0.716, 0.637], [0.975, 1.28, 1.385], [1.47, 1.58, -0.274], [2.842, -0.819, 1.528]],
 "forces": [[-2.169, -2.482, 0.077], [2.896, 1.973, -1.984], [-1.464, -1.07, 1.156], [-3.209, 1.774, 2.922], [-1.191, -2.263, -0.913], [2.734, 1.155, -0.807], [-0.77, 1.271, 0.212], [1.958, 0.295, 0.446], [0.305, 0.906, -0.661], [0.25, 0.163, 0.902], [0.928, -1.184, 0.005], [-0.423, 0.029, -0.443], [-0.03, -0.131, -1.016], [0.643, 0.478, -1.054], [-0.457, -0.914, 1.158]]}